**Geometry and vibrations of CP(C)C(=O)C(=O)Cl, C4H6ClO2P (calculated, gas phase, Å, at the energy minimum)**

14
CP(C)C(=O)C(=O)Cl
C -0.436 1.964 0.014
P -0.454 0.334 0.843
C 1.343 -0.045 0.944
C -0.915 -0.660 -0.647
O -1.487 -0.218 -1.612
C -0.643 -2.178 -0.532
O -0.294 -2.701 0.476
Cl -0.900 -3.060 -2.026
H -1.451 2.230 -0.269
H -0.066 2.706 0.720
H 0.190 1.963 -0.877
H 1.483 -1.059 1.310
H 1.778 0.644 1.666
H 1.853 0.080 -0.010

Vibrational wavenumbers, cm⁻¹: 32, 65, 138, 159, 163, 198, 232, 248, 271, 388, 405, 475, 611, 685, 712, 739, 762, 842, 897, 923, 978, 1116, 1320, 1335, 1465, 1466, 1477, 1483, 1724, 1803, 3042, 3044, 3126, 3134, 3147, 3156
Zero-point energy: 249.8 kJ/mol
Entropy at 298.15 K (vibrations below 60 cm^-1 counted as 60): 416.5 J/(mol K)
Rotational constants (GHz): 2.706, 0.891, 0.733